## Proton affinities of NCNC(=O)c1cccc(CN)c1, computed (isolated molecules, 298.15 K, ±0.6 kcal/mol)

ion formed: atom | proton affinity (kcal/mol)
- NCc1cccc(C(=O)NC[NH3+])c1: N | 226.3
- NCNC(=[OH+])c1cccc(CN)c1: O | 223.3
- NCNC(=O)c1cccc(C[NH3+])c1: N | 221.8